Calculated conformers (isolated molecules, atoms numbered as in the SMILES, hydrogens last, ±0.4 kJ/mol)

O=C[C@H](CCO)CCCl:

conformer	shape	ΔE (kJ/mol)
1	O1-C2-C3-C4 121°; C2-C3-C4-C5 158°; C3-C4-C5-O6 -66°; C4-C5-O6-H16 169°; C2-C3-C7-C8 -72°	0.00
2	O1-C2-C3-C4 123°; C2-C3-C4-C5 -69°; C3-C4-C5-O6 64°; C4-C5-O6-H16 -83°; C2-C3-C7-C8 178°	2.22
3	O1-C2-C3-C4 -90°; C2-C3-C4-C5 53°; C3-C4-C5-O6 50°; C4-C5-O6-H16 -80°; C2-C3-C7-C8 -68°; hydrogen bond O6-H···O1 2.26 Å	2.99
4	O1-C2-C3-C4 107°; C2-C3-C4-C5 79°; C3-C4-C5-O6 -64°; C4-C5-O6-H16 -179°; C2-C3-C7-C8 -64°	3.50
5	O1-C2-C3-C4 125°; C2-C3-C4-C5 -68°; C3-C4-C5-O6 64°; C4-C5-O6-H16 -91°; C2-C3-C7-C8 -71°	4.24

O=C[C@H](CCO)Cc1ccc(F)cc1:

conformer	shape	ΔE (kJ/mol)
1	O1-C2-C3-C4 -84°; C2-C3-C4-C5 52°; C3-C4-C5-O6 48°; C4-C5-O6-H21 -80°; C2-C3-C7-C8 -62°; hydrogen bond O6-H···O1 2.19 Å	0.00
2	O1-C2-C3-C4 -87°; C2-C3-C4-C5 52°; C3-C4-C5-O6 49°; C4-C5-O6-H21 -80°; C2-C3-C7-C8 -175°; hydrogen bond O6-H···O1 2.23 Å	1.56
3	O1-C2-C3-C4 -143°; C2-C3-C4-C5 66°; C3-C4-C5-O6 -64°; C4-C5-O6-H21 167°; C2-C3-C7-C8 -175°	1.74
4	O1-C2-C3-C4 15°; C2-C3-C4-C5 -66°; C3-C4-C5-O6 86°; C4-C5-O6-H21 -46°; C2-C3-C7-C8 -172°; hydrogen bond O6-H···O1 1.88 Å	2.94
5	O1-C2-C3-C4 -102°; C2-C3-C4-C5 68°; C3-C4-C5-O6 -71°; C4-C5-O6-H21 77°; C2-C3-C7-C8 -60°; hydrogen bond O6-H···O1 2.23 Å	3.33